Computed electron affinities of radicals (gas phase, 298.15 K, ±2 kJ/mol)

radical: anion, electron affinity (kJ/mol)
- [CH2]C(=O)OCCB(O)O: [CH2-]C(=O)OCCB(O)O, 232.9
- CC(=O)OCCB([O])O: CC(=O)OCCB([O-])O, 313.0
- [O]C(=O)c1cc(C2CC2)ccn1: O=C([O-])c1cc(C2CC2)ccn1, 338.2
- CSCOC([O])=O: CSCOC(=O)[O-], 375.7
- O=C([CH]N[N+](=O)[O-])C[N+](=O)[O-]: O=C([CH-]N[N+](=O)[O-])C[N+](=O)[O-], 285.8
- [C]#CCCN=C=O: [C-]#CCCN=C=O, 309.8
- CC1C[CH]C(=O)C(C=O)C1: CC1C[CH-]C(=O)C(C=O)C1, 197.9
- CC1CCC(=O)[C](C=O)C1: CC1CCC(=O)[C-](C=O)C1, 256.5